Calculated bond strengths of CC(=O)Oc1c[nH]c2cc(F)ccc12 (isolated molecules, 298.15 K, from a machine-learned potential, ±2 kJ/mol)

bond: radicals formed | bond dissociation enthalpy (kJ/mol)
C-F: CC(=O)Oc1c[nH]c2c[c]ccc12 + fluorine atom, [F] | 529
C-H: CC(=O)Oc1[c][nH]c2cc(F)ccc12 + hydrogen atom, [H] | 503
C-H: CC(=O)Oc1c[nH]c2[c]c(F)ccc12 + hydrogen atom, [H] | 487
C-H: CC(=O)Oc1c[nH]c2cc(F)[c]cc12 + hydrogen atom, [H] | 484
C-H: CC(=O)Oc1c[nH]c2cc(F)c[c]c12 + hydrogen atom, [H] | 478
C-O: CC([O])=O + Fc1ccc2[c]c[nH]c2c1 | 439
C-H: [CH2]C(=O)Oc1c[nH]c2cc(F)ccc12 + hydrogen atom, [H] | 409
C-C: methyl radical, [CH3] + O=[C]Oc1c[nH]c2cc(F)ccc12 | 398
N-H: CC(=O)OC1=C[N]c2cc(F)ccc21 + hydrogen atom, [H] | 370
C-O: acetyl radical, C[C]=O + [O]c1c[nH]c2cc(F)ccc12 | 281